Distorted molecules, computed positions (bohr) and forces (hartree/bohr, ±0.00018). Atoms in the order of the SMILES, hydrogens last

# C#CC/C(=C/SC)C1CC1

Energy above the relaxed shape: 0.0587 hartree

atom,x (bohr),y (bohr),z (bohr),Fx (hartree/bohr),Fy (hartree/bohr),Fz (hartree/bohr)
C1,-1.542,-2.578,6.519,0.0003,0.0002,-0.0004
C2,-0.116,-1.565,5.060,0.0000,0.0000,0.0003
C3,1.589,-0.344,3.252,-0.0005,0.0000,0.0007
C4,0.381,-0.031,0.686,-0.0011,-0.0006,-0.0021
C5,0.079,2.285,-0.289,0.0016,0.0074,-0.0013
S6,-1.347,2.937,-3.203,0.0029,-0.0421,-0.0131
C7,-0.994,6.138,-3.515,-0.0777,0.0224,0.1113
C8,-0.510,-2.365,-0.598,0.0004,0.0003,-0.0002
C9,0.223,-2.916,-3.289,0.0003,-0.0004,0.0001
C10,1.342,-4.445,-1.175,0.0001,0.0000,0.0000
H11,-2.792,-3.467,7.812,-0.0001,0.0000,0.0001
H12,3.290,-1.503,3.084,-0.0003,0.0001,-0.0003
H13,2.168,1.489,3.992,0.0000,0.0001,0.0001
H14,0.722,3.934,0.745,-0.0005,0.0004,0.0001
H15,-2.150,7.007,-4.810,-0.0140,0.0129,-0.0434
H16,-2.496,7.002,-1.483,0.0378,-0.0171,-0.0502
H17,0.576,7.059,-2.874,0.0511,0.0170,-0.0021
H18,-2.373,-2.991,-0.026,0.0000,-0.0001,0.0002
H19,-1.170,-3.795,-4.491,0.0001,0.0001,0.0000
H20,1.443,-1.573,-4.220,-0.0002,0.0000,0.0001
H21,3.304,-4.108,-0.724,-0.0001,0.0001,-0.0001
H22,0.721,-6.370,-0.928,-0.0001,-0.0005,0.0001

# COOc1ccc(C(C)(C)C)o1

Energy above the relaxed shape: 0.1616 hartree

atom,x (bohr),y (bohr),z (bohr),Fx (hartree/bohr),Fy (hartree/bohr),Fz (hartree/bohr)
C1,7.355,-1.278,-2.085,-0.0245,0.0209,0.0541
O2,5.796,-3.411,-2.004,0.0451,-0.0418,0.0378
O3,3.620,-3.104,-3.539,0.1507,-0.0045,-0.1624
C4,1.781,-3.036,-2.365,-0.2462,0.0331,0.1286
C5,-0.436,-4.434,-1.922,0.0706,-0.0855,-0.0387
C6,-2.044,-3.097,-0.423,-0.1160,-0.0585,0.0355
C7,-1.147,-0.809,-0.113,0.0034,0.0691,0.0117
C8,-2.362,1.596,1.312,0.0650,-0.0311,-0.1145
C9,-4.840,0.988,2.276,-0.0360,0.0044,-0.0171
C10,-0.375,2.487,2.939,-0.0484,-0.0621,0.1395
C11,-2.572,3.567,-0.709,0.0549,0.0275,-0.0259
O12,1.092,-0.572,-1.398,-0.0013,0.0046,0.0224
H13,7.937,-0.879,-3.999,0.0160,-0.0006,-0.0004
H14,8.795,-1.793,-0.435,-0.0228,0.0170,-0.0467
H15,6.044,0.312,-1.395,0.0286,-0.0116,-0.0085
H16,-0.541,-6.554,-2.487,-0.0013,0.0441,0.0116
H17,-4.106,-3.989,0.390,0.0669,0.0323,-0.0251
H18,-4.573,-0.449,3.526,-0.0015,-0.0430,0.0441
H19,-5.728,2.545,3.225,-0.0033,0.0097,0.0039
H20,-6.156,0.246,0.808,0.0124,0.0102,0.0067
H21,-0.058,0.893,4.578,-0.0124,0.0262,-0.0305
H22,1.458,2.698,2.648,0.0757,0.0177,-0.0470
H23,-1.050,3.916,4.166,-0.0052,0.0275,0.0071
H24,-3.668,3.206,-2.279,-0.0421,-0.0128,-0.0242
H25,-2.961,5.300,0.148,-0.0240,0.0300,0.0144
H26,-0.822,4.211,-1.799,-0.0045,-0.0228,0.0236